## Computed reaction enthalpies from bond strengths (gas phase, 298.15 K, bond dissociation enthalpies in kJ/mol, from a machine-learned potential, ±2 kJ/mol)

O=CC1CC(=O)OC1=O + S (hydrogen sulfide) -> O=CS + O=C1CCC(=O)O1; broken C-C in O=CC1CC(=O)OC1=O 316, S-H in S (hydrogen sulfide) 380; formed C-S in O=CS 309, C-H in O=C1CCC(=O)O1 396; ΔH 696 - 705 = -9 kJ/mol